**Electron affinities of radicals, calculated (gas phase, 298.15 K, ±3 kJ/mol)**

| radical | anion | electron affinity (kJ/mol) |
| --- | --- | --- |
| CCc1cc(CC(F)F)c([O])cc1C(=O)CC#N | CCc1cc(CC(F)F)c([O-])cc1C(=O)CC#N | 302.2 |
| CCc1cc(CC(F)F)c(O)cc1C(=O)[CH]C#N | CCc1cc(CC(F)F)c(O)cc1C(=O)[CH-]C#N | 309.5 |